**Calculated reaction enthalpies from bond strengths (gas phase, 298.15 K, bond dissociation enthalpies in kJ/mol, from a machine-learned potential, ±1.9 kJ/mol)**

C=COCC=CSC + [H][H] (hydrogen) → C=COCC=CS + C (methane); broken S-C in C=COCC=CSC 281.5, H-H in [H][H] (hydrogen) 435.4; formed S-H in C=COCC=CS 335.5, C-H in C (methane) 438.0; ΔH 716.9 - 773.5 = -56.6 kJ/mol

COC=CC1CC1 + N (ammonia) → NC1CC1 (aminocyclopropane) + C=COC (methyl vinyl ether); broken C-C in COC=CC1CC1 461.1, N-H in N (ammonia) 448.6; formed C-N in NC1CC1 (aminocyclopropane) 400.2, C-H in C=COC (methyl vinyl ether) 472.5; ΔH 909.7 - 872.7 = 37.0 kJ/mol